Conformers of C[Si@@](CCl)(CNO)c1ncc(CC[C@H](c2cnsn2)[N+](=O)[O-])[nH]1, computed (gas phase, atoms numbered as in the SMILES, hydrogens last, ±0.4 kJ/mol):

conformer	shape	relative energy (kJ/mol)
1	C1-Si2-C3-Cl4 60°; C1-Si2-C5-N6 157°; Si2-C5-N6-O7 65°; C5-N6-O7-H32 -139°; C1-Si2-C8-N9 51°; hydrogen bond O7-H···O21 1.99 Å	0.0
2	C1-Si2-C3-Cl4 -180°; C1-Si2-C5-N6 -173°; Si2-C5-N6-O7 -54°; C5-N6-O7-H32 -115°; C1-Si2-C8-N9 28°; hydrogen bond N23-H···O7 1.93 Å	2.0
3	C1-Si2-C3-Cl4 170°; C1-Si2-C5-N6 163°; Si2-C5-N6-O7 178°; C5-N6-O7-H32 122°; C1-Si2-C8-N9 42°	8.1
4	C1-Si2-C3-Cl4 167°; C1-Si2-C5-N6 152°; Si2-C5-N6-O7 180°; C5-N6-O7-H32 -55°; C1-Si2-C8-N9 58°	11.1